## Proton affinities of N#Cc1nc(C2CC2)co1, calculated (gas phase, 298.15 K, machine-learned potential, ±0.02 eV)

| ion formed | atom | proton affinity (eV) |
| --- | --- | --- |
| N#Cc1[nH+]c(C2CC2)co1 | N | 8.816 |
| [NH+]#Cc1nc(C2CC2)co1 | N | 8.121 |